# Reaction enthalpies from bond strengths, computed (gas phase, 298.15 K, bond dissociation enthalpies in kJ/mol, machine-learned potential, ±2 kJ/mol)

CC(=O)NN1CCC(Br)C1 + hydrogen fluoride, F → fluoromethane, CF + O=CNN1CCC(Br)C1
Broken: C-C in CC(=O)NN1CCC(Br)C1 370.3, F-H in hydrogen fluoride, F 570.3
Formed: C-F in fluoromethane, CF 461.5, C-H in O=CNN1CCC(Br)C1 393.0
ΔH = 940.6 - 854.5 = 86.1 kJ/mol

CC(=O)NN1CCC(C)C1 + chlorine, ClCl → CC(=O)NN1CCC(Cl)C1 + chloromethane, CCl
Broken: C-C in CC(=O)NN1CCC(C)C1 365.3, Cl-Cl in chlorine, ClCl 242.0
Formed: C-Cl in CC(=O)NN1CCC(Cl)C1 346.9, C-Cl in chloromethane, CCl 349.7
ΔH = 607.3 - 696.6 = -89.3 kJ/mol

CC(=O)NN1CCC(Cc2ccccc2)C1 + water, O → phenol, Oc1ccccc1 + CC(=O)NN1CCC(C)C1
Broken: C-C in CC(=O)NN1CCC(Cc2ccccc2)C1 431.3, O-H in water, O 496.4
Formed: C-O in phenol, Oc1ccccc1 465.9, C-H in CC(=O)NN1CCC(C)C1 424.1
ΔH = 927.7 - 890.0 = 37.7 kJ/mol